Calculated geometry (isolated molecules, Å, at the energy minimum)

**O=C[C@@H]1CCC[C@H]2NCC[C@H]12, C9H15NO**

Rotational constants (GHz): 1.533, 1.102, 0.805

26
C9H15NO
O 0.7474 1.2745 2.1735
C 1.6121 0.7593 1.5067
C 1.4218 -0.2832 0.4342
C 1.9373 0.2899 -0.9038
C 0.9780 1.3195 -1.5048
C -0.4360 0.7591 -1.6789
C -0.9261 0.2698 -0.3331
N -2.1875 -0.4620 -0.3403
C -2.2659 -1.1168 0.9817
C -0.7955 -1.3726 1.3954
C 0.0064 -0.7940 0.2268
H 2.6703 1.0577 1.6492
H 2.0879 -1.1064 0.7203
H 2.9265 0.7330 -0.7661
H 2.0579 -0.5417 -1.6010
H 1.3717 1.6609 -2.4625
H 0.9337 2.1976 -0.8534
H -1.0979 1.5248 -2.0875
H -0.4317 -0.0802 -2.3795
H -0.9483 1.1181 0.3662
H -2.9762 0.1543 -0.4842
H -2.7515 -0.4799 1.7267
H -2.8400 -2.0382 0.9028
H -0.5913 -2.4315 1.5423
H -0.5674 -0.8487 2.3202
H 0.0645 -1.5634 -0.5508

**O=C[C@@H]1CCCC[C@@H]1C(=O)Cc1cc(C(F)F)cc2nccnc12, C18H18F2N2O2**

Rotational constants (GHz): 0.382, 0.150, 0.118

42
C18H18F2N2O2
O 2.6643 -1.2595 1.7258
C 2.9470 -0.2387 1.1430
C 3.0413 -0.1506 -0.3658
C 3.5025 1.2255 -0.8399
C 3.5653 1.2963 -2.3614
C 2.2269 0.9107 -2.9819
C 1.8106 -0.4891 -2.5418
C 1.7241 -0.5970 -1.0133
C 0.5413 0.1783 -0.4702
O 0.6671 1.0697 0.3407
C -0.8368 -0.2146 -0.9925
C -1.8745 -0.1428 0.0868
C -3.0102 0.6128 -0.0072
C -3.9531 0.6432 1.0531
C -5.1889 1.4686 0.8985
F -4.8680 2.7595 0.6149
F -5.9286 1.0203 -0.1532
C -3.7466 -0.0655 2.2036
C -2.5743 -0.8481 2.3382
N -2.3571 -1.5323 3.4943
C -1.2397 -2.2177 3.5556
C -0.3105 -2.2689 2.4868
N -0.5112 -1.6317 1.3589
C -1.6497 -0.8948 1.2750
H 3.1750 0.6840 1.7036
H 3.7936 -0.8931 -0.6563
H 2.8105 1.9810 -0.4652
H 4.4829 1.4451 -0.4119
H 4.3366 0.6120 -2.7287
H 3.8549 2.2989 -2.6772
H 1.4658 1.6354 -2.6751
H 2.2853 0.9544 -4.0699
H 0.8599 -0.7708 -2.9967
H 2.5514 -1.2117 -2.8929
H 1.5304 -1.6363 -0.7335
H -0.7878 -1.2229 -1.4055
H -1.0973 0.4652 -1.8067
H -3.2013 1.2032 -0.8934
H -5.8199 1.4606 1.7855
H -4.4495 -0.0450 3.0255
H -1.0396 -2.7606 4.4705
H 0.6083 -2.8330 2.5802

**O=C[C@@H]1CCCC[C@H]1CCC[C@@H]1CCc2c[nH]nc21, C16H24N2O**

Rotational constants (GHz): 0.669, 0.189, 0.173

43
C16H24N2O
O -2.2401 2.1086 -0.8762
C -1.9766 1.3338 -1.7642
C -0.5921 0.9590 -2.2098
C -0.3416 1.5919 -3.5856
C 1.0193 1.1906 -4.1419
C 1.1609 -0.3251 -4.2050
C 0.9201 -0.9454 -2.8340
C -0.4524 -0.5691 -2.2801
C -0.7561 -1.2480 -0.9416
C 0.2004 -0.9039 0.1945
C -0.2540 -1.4977 1.5196
C 0.6819 -1.1571 2.6815
C 0.1618 -1.7079 4.0374
C -0.6987 -0.5931 4.6952
C -0.1011 0.6369 4.0862
C -0.0447 2.0070 4.1671
N 0.7545 2.3976 3.1366
N 1.2183 1.3749 2.3837
C 0.6897 0.3126 2.9749
H -2.7922 0.8506 -2.3419
H 0.1148 1.3746 -1.4887
H -0.4183 2.6773 -3.5066
H -1.1257 1.2631 -4.2765
H 1.1590 1.6297 -5.1307
H 1.8032 1.5985 -3.4975
H 2.1501 -0.5972 -4.5755
H 0.4328 -0.7266 -4.9164
H 1.6954 -0.5993 -2.1449
H 1.0036 -2.0336 -2.8849
H -1.2016 -0.9213 -3.0024
H -0.7587 -2.3315 -1.0942
H -1.7725 -0.9843 -0.6303
H 0.2847 0.1778 0.3085
H 1.2041 -1.2721 -0.0342
H -0.3274 -2.5862 1.4337
H -1.2584 -1.1299 1.7547
H 1.6786 -1.5422 2.4590
H 1.0156 -1.9132 4.6835
H -0.3913 -2.6384 3.9109
H -0.6388 -0.6288 5.7815
H -1.7510 -0.6951 4.4219
H -0.4794 2.7297 4.8349
H 1.0240 3.3329 2.8976

**O=C[C@@H]1CCCC[C@H]1CCC[C@H]1CCc2c[nH]nc21, C16H24N2O**

Rotational constants (GHz): 0.801, 0.189, 0.182

43
C16H24N2O
O 2.2642 0.2852 -1.4859
C 2.0653 1.4571 -1.7024
C 1.2695 2.3750 -0.8109
C 2.3057 3.2017 -0.0282
C 1.6325 4.1615 0.9425
C 0.7219 3.3965 1.8927
C -0.3208 2.5993 1.1192
C 0.2964 1.6349 0.1055
C -0.7849 0.9316 -0.7175
C -1.7411 0.0513 0.0866
C -1.0466 -1.0320 0.9076
C -0.1312 -1.9448 0.0844
C 0.4314 -3.1179 0.9329
C -0.5352 -4.3240 0.7687
C -1.1376 -4.0357 -0.5714
C -1.8761 -4.5677 -1.5999
N -2.0232 -3.5566 -2.5009
N -1.4279 -2.3998 -2.1285
C -0.8947 -2.7082 -0.9547
H 2.5403 1.9457 -2.5746
H 0.7108 3.0628 -1.4586
H 2.9516 3.7436 -0.7229
H 2.9441 2.5118 0.5317
H 1.0417 4.8915 0.3812
H 2.3885 4.7192 1.4969
H 1.3275 2.7130 2.4957
H 0.2320 4.0819 2.5856
H -0.9794 3.2937 0.5844
H -0.9528 2.0436 1.8135
H 0.8798 0.8845 0.6494
H -0.3180 0.3207 -1.4912
H -1.3685 1.6977 -1.2387
H -2.3505 0.6653 0.7532
H -2.4283 -0.4240 -0.6151
H -1.8066 -1.6471 1.3992
H -0.4519 -0.5790 1.7060
H 0.6810 -1.3591 -0.3459
H 1.4068 -3.3995 0.5355
H 0.5670 -2.8338 1.9766
H -1.2986 -4.3278 1.5494
H -0.0059 -5.2737 0.8254
H -2.2987 -5.5395 -1.7841
H -2.4793 -3.5991 -3.3922

**O=C[C@@H]1CCCC[C@H]1/N=C/c1ccnc(OCOC(F)(F)F)c1, C15H17F3N2O3**

Rotational constants (GHz): 0.718, 0.071, 0.071

40
C15H17F3N2O3
O -3.1428 0.6024 0.9822
C -3.2670 -0.3956 1.6508
C -2.2428 -0.9015 2.6325
C -2.7685 -0.6091 4.0465
C -1.7829 -1.0782 5.1091
C -0.4177 -0.4379 4.8906
C 0.1068 -0.7467 3.4939
C -0.8644 -0.2890 2.4088
N -0.3621 -0.7347 1.1203
C -0.1141 0.1581 0.2519
C 0.4055 -0.1892 -1.0811
C 0.6489 -1.5201 -1.4549
C 1.1378 -1.7642 -2.7173
N 1.4000 -0.7970 -3.6204
C 1.1639 0.4436 -3.2477
O 1.4117 1.4464 -4.1199
C 1.9454 1.0410 -5.3625
O 2.1164 2.2128 -6.1235
C 3.3213 2.8041 -6.0225
F 3.2860 3.9199 -6.7238
F 3.6533 3.0965 -4.7666
F 4.2997 2.0323 -6.5086
C 0.6652 0.8149 -1.9928
H -4.2036 -0.9824 1.6066
H -2.1679 -1.9874 2.5061
H -2.9239 0.4690 4.1463
H -3.7412 -1.0858 4.1825
H -1.6851 -2.1662 5.0576
H -2.1658 -0.8370 6.1013
H -0.5034 0.6451 5.0190
H 0.2924 -0.7902 5.6391
H 0.2569 -1.8237 3.3817
H 1.0740 -0.2712 3.3262
H -0.9625 0.8046 2.4398
H -0.2820 1.2215 0.4467
H 0.4530 -2.3207 -0.7589
H 1.3391 -2.7740 -3.0477
H 2.8861 0.5119 -5.2238
H 1.2374 0.4200 -5.9008
H 0.4968 1.8578 -1.7664